**Bond lengths and angles, computed (isolated molecules, atoms numbered as in the SMILES, hydrogens last)**

**C=CC[C@@H](O)/C=C/[S@](C)=O**

bond,length (Å)
C1=C2,1.334
C2-C3,1.496
C3-C4,1.534
C4-O5,1.414
C4-C6,1.492
C6=C7,1.328
C7-S8,1.772
S8-C9,1.799
S8=O10,1.482

angle,value (degrees)
C1-C2-C3,124.0
C2-C3-C4,110.8
C3-C4-O5,111.0
C3-C4-C6,110.5
O5-C4-C6,109.1
C4-C6-C7,124.1
C6-C7-S8,119.0
C7-S8-C9,95.9
C7-S8-O10,107.5
C9-S8-O10,106.9

**C=CC[C@@H](O)/C=C\[S@@](C)=O**

bond,length (Å)
C1=C2,1.332
C2-C3,1.500
C3-C4,1.529
C4-O5,1.408
C4-C6,1.509
C6=C7,1.336
C7-S8,1.780
S8-C9,1.798
S8=O10,1.493

angle,value (degrees)
C1-C2-C3,126.5
C2-C3-C4,115.4
C3-C4-O5,113.0
C3-C4-C6,109.4
O5-C4-C6,113.8
C4-C6-C7,129.8
C6-C7-S8,128.7
C7-S8-C9,97.3
C7-S8-O10,110.3
C9-S8-O10,106.6